**Geometry (calculated, isolated molecules, Å, at the energy minimum)**

24
C9H12O2S
H 1.392 0.843 4.037
C 2.972 0.922 -0.156
H 1.229 1.929 0.524
C 1.659 0.927 0.573
C -2.149 -0.194 -0.073
H -2.754 -2.888 -2.870
H -4.293 -2.180 -3.419
C 1.736 0.474 1.992
H 2.914 1.144 -1.216
S 0.548 -0.168 -0.393
H -3.094 -0.013 0.413
C -0.966 0.185 0.404
O -4.455 -0.988 -1.148
H 2.119 -0.528 2.150
C 1.335 1.214 3.024
H -2.740 -1.359 -3.733
C 4.155 0.679 0.405
O -2.202 -0.881 -1.268
C -3.306 -1.964 -3.028
H 5.059 0.705 -0.186
C -3.434 -1.235 -1.727
H 4.253 0.462 1.459
H -0.922 0.700 1.353
H 0.945 2.214 2.880

Structure: C=CC(C=C)S/C=C\OC(C)=O

30
C10H18SSi
C -2.697 -3.103 -1.035
Si 1.913 1.909 -0.273
C 3.656 1.681 0.361
H -3.804 -4.883 -0.940
C -2.244 -1.193 1.978
C 0.785 2.392 1.136
C 0.242 -0.343 -0.550
H 0.782 1.639 1.925
H -2.726 -3.061 -2.117
H -0.325 0.025 0.299
C 1.910 3.249 -1.576
H 1.834 -0.113 -1.873
H 0.903 3.425 -1.956
C -1.815 -2.105 1.106
H -0.243 2.532 0.798
H -1.295 -2.992 1.450
C -3.288 -4.108 -0.393
H 4.044 2.613 0.775
S -0.322 -1.877 -1.176
H 4.328 1.368 -0.440
H 2.542 2.975 -2.421
H 3.693 0.922 1.143
C 1.309 0.319 -1.022
H -2.758 -0.300 1.646
C -1.969 -1.969 -0.371
H -2.097 -1.317 3.041
H -3.284 -4.176 0.686
H 1.119 3.333 1.576
H -2.480 -1.033 -0.607
H 2.287 4.189 -1.169

Structure: C=CC(C=C)S/C=C/[Si](C)(C)C

31
C14H16S
H 0.647 1.149 1.336
C 2.644 -1.547 0.909
C -0.873 -0.739 0.036
C 2.746 1.090 1.726
H -3.852 -2.057 -2.792
C -2.721 2.065 -1.287
H 2.773 2.119 2.061
H 2.610 -2.583 0.595
S -2.350 -1.552 -0.420
H 5.073 1.769 2.853
H 0.249 -2.484 0.287
H -6.074 -1.147 -3.096
H -2.151 -0.220 -2.390
C -4.097 -1.078 -2.396
H 5.863 0.204 2.651
C 1.542 0.542 1.308
C -3.348 0.914 -1.046
C 1.471 -0.787 0.875
C -5.321 -0.583 -2.564
C 5.228 0.942 2.163
H 5.773 1.328 1.300
C 3.921 0.335 1.739
C 3.846 -0.995 1.331
H -3.008 2.979 -0.786
C -2.974 -0.377 -1.688
H -4.154 0.869 -0.322
H -0.929 0.344 0.076
H -5.599 0.392 -2.190
C 0.237 -1.404 0.385
H -1.908 2.120 -2.000
H 4.738 -1.608 1.347

Structure: C=CC(C=C)S/C=C/c1ccc(C)cc1

28
C13H13FS
H -0.919 -1.280 -2.025
H -1.544 2.075 -5.243
C -0.370 3.131 -3.805
C -0.387 0.804 -2.289
C 0.290 1.947 -1.843
C 1.107 0.343 3.032
H 0.195 0.926 3.054
H 1.077 -2.761 4.505
H -1.001 -1.008 2.304
C 1.095 -0.943 2.680
C -0.134 -1.671 2.253
C -0.426 -2.922 3.030
H 0.823 1.928 -0.903
C -1.041 0.866 -3.523
H 0.486 0.177 0.285
C -0.447 -0.443 -1.523
H -0.031 -4.235 4.619
C 0.298 3.113 -2.592
C 0.247 -3.326 4.106
C -1.040 2.025 -4.290
H -1.259 -3.510 2.662
H 0.816 3.999 -2.256
F -0.358 4.259 -4.535
H -1.564 -0.009 -3.886
H 2.016 -1.514 2.655
S 0.025 -2.186 0.497
H 2.024 0.839 3.312
C 0.022 -0.623 -0.280

Structure: C=CC(C=C)S/C=C/c1ccc(F)cc1

28
C13H13FS
H 2.363 1.106 -0.991
H -1.297 -1.293 -2.159
C 1.796 1.762 -0.327
C 1.349 3.032 -2.419
H 3.656 3.669 1.929
H 0.886 3.851 -2.950
C 3.010 3.444 1.093
H 1.948 2.338 -2.995
H -1.400 -0.509 1.541
C -1.519 -1.904 -0.100
H 0.070 0.585 -1.942
C -0.202 0.045 -1.043
H 3.050 1.378 1.434
C -2.490 -3.674 1.808
C -1.006 -1.025 -1.150
C -1.649 -1.515 1.239
S 0.475 0.723 0.416
H -2.240 -2.103 3.231
H 2.659 4.273 0.496
C 2.676 2.185 0.815
F -2.957 -4.530 2.732
C 1.198 2.885 -1.103
C -2.132 -2.397 2.198
C -1.914 -3.201 -0.451
H 0.590 3.582 -0.539
H -2.691 -5.099 0.228
C -2.394 -4.095 0.494
H -1.835 -3.513 -1.484

Structure: C=CC(C=C)S/C=C\c1ccc(F)cc1